# Calculated reaction energies (isolated molecules, 298.15 K, ±0.5 to 1.2 kcal/mol)

| reaction | type | heat of reaction (kcal/mol) |
| --- | --- | --- |
| Fc1ccc(Cl)s1 + O[N+](=O)[O-] = O=[N+]([O-])c1cc(F)sc1Cl + O | nitration of the aromatic ring with nitric acid | -23.6 |
| Fc1ccc(Cl)s1 + O[N+](=O)[O-] = O=[N+]([O-])c1cc(Cl)sc1F + O | nitration of the aromatic ring with nitric acid | -23.2 |
| Fc1ccc(Cl)s1 + ClCl = Fc1cc(Cl)c(Cl)s1 + Cl | chlorination of the aromatic ring | -26.3 |
| Fc1ccc(Cl)s1 + ClCl = Fc1sc(Cl)cc1Cl + Cl | chlorination of the aromatic ring | -25.1 |
| O=C(Oc1nccc(B(O)O)c1NO)c1ccnnc1F + O = O=C(O)c1ccnnc1F + ONc1c(B(O)O)ccnc1O | hydrolysis of the C(=O)-O bond | -3.7 |
| O=C(Oc1nccc(B(O)O)c1NO)c1ccnnc1F + ClCl = O=C(Oc1ncc(Cl)c(B(O)O)c1NO)c1ccnnc1F + Cl | chlorination of the aromatic ring | -23.9 |
| O=C(Oc1nccc(B(O)O)c1NO)c1ccnnc1F + ClCl = O=C(Oc1nc(Cl)cc(B(O)O)c1NO)c1ccnnc1F + Cl | chlorination of the aromatic ring | -23.2 |
| O=C(Oc1nccc(B(O)O)c1NO)c1ccnnc1F + O[N+](=O)[O-] = O=C(Oc1nc([N+](=O)[O-])cc(B(O)O)c1NO)c1ccnnc1F + O | nitration of the aromatic ring with nitric acid | -22.1 |
| CC(=O)Cc1ccc(CO)s1 + ClCl = CC(=O)Cc1cc(Cl)c(CO)s1 + Cl | chlorination of the aromatic ring | -28.3 |
| CC(=O)Cc1ccc(CO)s1 + NO = CC(Cc1ccc(CO)s1)=NO + O | oxime formation | -11.8 |
| CC(=O)Cc1ccc(CO)s1 + C = CC(C)=O + Cc1ccc(CO)s1 | exchange of groups with methane | 1.3 |
| CC(=O)Cc1ccc(CO)s1 + O[N+](=O)[O-] = CC(=O)Cc1sc(CO)cc1[N+](=O)[O-] + O | nitration of the aromatic ring with nitric acid | -30.5 |
| C=CCCC(CC=O)C(C)(C)C + ClCl = C=CC(Cl)CC(CC=O)C(C)(C)C + Cl | chlorination of a saturated carbon | -30.9 |
| C=CCCC(CC=O)C(C)(C)C + BrBr = CC(C)(C)C(CC=O)CCC(Br)CBr | addition of bromine to the C=C bond | -30.4 |
| C=CCCC(CC=O)C(C)(C)C + O = CC(O)CCC(CC=O)C(C)(C)C | addition of water to the C=C bond | -12.2 |
| C=CCCC(CC=O)C(C)(C)C + O = C=CCCC(CC(O)O)C(C)(C)C | hydration of the carbonyl group | -6.3 |
| CCC(=O)OCC(C)C + ClCl = CCC(=O)OCC(C)(C)Cl + Cl | chlorination of a saturated carbon | -32.5 |
| CCC(=O)OCC(C)C + C = CC(C)COC=O + CCC | exchange of groups with methane | 9.9 |
| CCC(=O)OCC(C)C + ClCl = CCC(=O)OC(Cl)C(C)C + Cl | chlorination of a saturated carbon | -31.0 |
| CCC(=O)OCC(C)C + C = CC(C)C + CCC(=O)OC | exchange of groups with methane | 5.4 |
| FC(F)C(=S)CCl + C = CC(=S)CCl + FCF | exchange of groups with methane | -0.2 |
| FC(F)C(=S)CCl + ClCl = FC(F)C(=S)C(Cl)Cl + Cl | chlorination of a saturated carbon | -23.4 |
| FC(F)C(=S)CCl + ClCl = FC(F)(Cl)C(=S)CCl + Cl | chlorination of a saturated carbon | -27.7 |
| FC(F)C(=S)CCl + C = CC(F)F + S=CCCl | exchange of groups with methane | -2.0 |
| CC#Cc1cc(CC)no1 + ClCl = CCc1cc(C#CCCl)on1 + Cl | chlorination of a saturated carbon | -23.0 |
| CC#Cc1cc(CC)no1 + O[N+](=O)[O-] = CC#Cc1onc(CC)c1[N+](=O)[O-] + O | nitration of the aromatic ring with nitric acid | -24.8 |
| CC#Cc1cc(CC)no1 + ClCl = CC#Cc1onc(CC)c1Cl + Cl | chlorination of the aromatic ring | -26.0 |
| CC#Cc1cc(CC)no1 + ClCl = CC#Cc1cc(CCCl)no1 + Cl | chlorination of a saturated carbon | -28.1 |
| C=CN1CCN(CO)CC1 + Br = CC(Br)N1CCN(CO)CC1 | addition of hydrogen bromide to the C=C bond | -26.4 |
| C=CN1CCN(CO)CC1 + O = CC(O)N1CCN(CO)CC1 | addition of water to the C=C bond | -16.9 |
| C=CN1CCN(CO)CC1 + Cl = OCN1CCN(CCCl)CC1 | addition of hydrogen chloride to the C=C bond | -15.6 |
| C=CN1CCN(CO)CC1 + C=CC=C = OCN1CCN(C2CC=CCC2)CC1 | Diels-Alder reaction with 1,3-butadiene | -40.6 |